Conformers, computed (isolated molecules, atoms numbered as in the SMILES, hydrogens last, machine-learned potential, ±0.1 kcal/mol)

COC(=O)COCF

conformer	shape	energy above the lowest (kcal/mol)
1	C1-O2-C3-O4 0°; O2-C3-C5-O6 -175°; C3-C5-O6-C7 -76°; C5-O6-C7-F8 -71°	0.00
2	C1-O2-C3-O4 0°; O2-C3-C5-O6 5°; C3-C5-O6-C7 -82°; C5-O6-C7-F8 -72°	1.26
3	C1-O2-C3-O4 0°; O2-C3-C5-O6 173°; C3-C5-O6-C7 169°; C5-O6-C7-F8 68°	1.92
4	C1-O2-C3-O4 3°; O2-C3-C5-O6 33°; C3-C5-O6-C7 84°; C5-O6-C7-F8 -66°	2.07
5	C1-O2-C3-O4 0°; O2-C3-C5-O6 -1°; C3-C5-O6-C7 -174°; C5-O6-C7-F8 -68°	2.28

15
COC(=O)COCF conformer 1, 0.00 kcal/mol
C 2.58 -1.02 0.11
O 1.70 0.08 -0.15
C 0.45 -0.08 0.31
O 0.07 -1.05 0.90
C -0.38 1.14 -0.03
O -1.67 1.08 0.51
C -2.52 0.23 -0.15
F -2.86 0.75 -1.39
H 2.69 -1.16 1.18
H 3.53 -0.75 -0.34
H 2.18 -1.93 -0.33
H -0.40 1.27 -1.12
H 0.11 2.02 0.39
H -2.06 -0.75 -0.34
H -3.42 0.15 0.44

15
COC(=O)COCF conformer 2, 1.26 kcal/mol
C 1.11 -1.84 -1.18
O 0.24 -0.93 -0.47
C 0.81 -0.36 0.59
O 1.94 -0.55 0.95
C -0.12 0.59 1.33
O -1.45 0.63 0.86
C -1.62 1.45 -0.23
F -1.53 2.78 0.14
H 1.44 -2.63 -0.52
H 1.98 -1.30 -1.56
H 0.51 -2.23 -1.99
H 0.34 1.58 1.32
H -0.16 0.25 2.36
H -2.63 1.28 -0.61
H -0.86 1.29 -1.00

15
COC(=O)COCF conformer 3, 1.92 kcal/mol
C -1.37 0.15 2.68
O -1.00 0.56 1.35
C -0.15 -0.28 0.74
O 0.27 -1.29 1.22
C 0.16 0.26 -0.64
O 1.16 -0.53 -1.22
C 1.34 -0.27 -2.56
F 1.86 1.00 -2.74
H -1.86 -0.82 2.65
H -2.06 0.91 3.03
H -0.49 0.09 3.31
H 0.47 1.30 -0.55
H -0.76 0.23 -1.23
H 0.39 -0.30 -3.11
H 2.06 -0.99 -2.93

15
COC(=O)COCF conformer 4, 2.07 kcal/mol
C -0.40 1.72 -1.80
O -0.61 0.93 -0.62
C 0.46 0.81 0.16
O 1.51 1.36 -0.03
C 0.19 -0.02 1.40
O -0.75 -1.06 1.22
C -0.19 -2.20 0.69
F 0.25 -1.99 -0.60
H -1.35 1.71 -2.32
H 0.38 1.28 -2.40
H -0.12 2.73 -1.52
H -0.23 0.64 2.16
H 1.15 -0.40 1.75
H 0.68 -2.53 1.26
H -0.97 -2.96 0.66

NC(=O)C#CCC(N)=O

conformer	shape	energy above the lowest (kcal/mol)
1	H10-N1-C2-O3 0°; C5-C6-C7-N8 -1°; C6-C7-N8-H14 1°	0.00
2	H10-N1-C2-O3 -3°; C5-C6-C7-N8 -176°; C6-C7-N8-H14 -178°	3.16

15
NC(=O)C#CCC(N)=O conformer 1, 0.00 kcal/mol
N 3.00 -1.50 -0.67
C 2.15 -0.49 -0.95
O 2.36 0.36 -1.79
C 0.92 -0.50 -0.17
C -0.13 -0.43 0.43
C -1.41 -0.26 1.09
C -2.24 0.94 0.63
N -1.68 1.72 -0.32
O -3.33 1.15 1.12
H 3.87 -1.54 -1.16
H 2.79 -2.18 0.04
H -2.04 -1.14 0.95
H -1.27 -0.15 2.17
H -0.78 1.51 -0.72
H -2.20 2.51 -0.65

15
NC(=O)C#CCC(N)=O conformer 2, 3.16 kcal/mol
N 1.30 3.07 -0.35
C 0.03 2.81 -0.77
O -0.68 3.63 -1.31
C -0.39 1.45 -0.49
C -0.68 0.30 -0.25
C -1.01 -1.08 0.04
C 0.20 -1.88 0.53
N -0.07 -3.19 0.74
O 1.29 -1.39 0.72
H 1.69 3.97 -0.54
H 1.87 2.34 0.03
H -1.79 -1.12 0.81
H -1.42 -1.57 -0.85
H 0.66 -3.78 1.09
H -0.99 -3.58 0.60

COCCC(=O)/C=C\C(C)C

conformer	shape	energy above the lowest (kcal/mol)
1	C1-O2-C3-C4 179°; O2-C3-C4-C5 180°; C3-C4-C5-O6 0°; C4-C5-C7-C8 165°; C7-C8-C9-C10 -145°	0.00
2	C1-O2-C3-C4 -175°; O2-C3-C4-C5 56°; C3-C4-C5-O6 -125°; C4-C5-C7-C8 -141°; C7-C8-C9-C10 -112°	1.20
3	C1-O2-C3-C4 68°; O2-C3-C4-C5 -85°; C3-C4-C5-O6 -35°; C4-C5-C7-C8 -155°; C7-C8-C9-C10 138°	1.57
4	C1-O2-C3-C4 76°; O2-C3-C4-C5 175°; C3-C4-C5-O6 2°; C4-C5-C7-C8 -163°; C7-C8-C9-C10 -94°	1.59
5	C1-O2-C3-C4 -179°; O2-C3-C4-C5 -178°; C3-C4-C5-O6 -6°; C4-C5-C7-C8 4°; C7-C8-C9-C10 -104°	1.85

N[C@H]1CCNC[C@@H]1/C=N\c1ccco1

conformer	shape	energy above the lowest (kcal/mol)
1	H15-N1-C2-C3 -60°; C6-C7-C8-N9 82°; C8-N9-C10-C11 175°; N1 on C2 equatorial; C8 on C7 equatorial	0.00
2	H15-N1-C2-C3 61°; C6-C7-C8-N9 94°; C8-N9-C10-C11 166°; N1 on C2 equatorial; C8 on C7 equatorial	0.32
3	H15-N1-C2-C3 173°; C6-C7-C8-N9 -93°; C8-N9-C10-C11 -128°; N1 on C2 equatorial; C8 on C7 equatorial	3.56
4	H15-N1-C2-C3 51°; C6-C7-C8-N9 -37°; C8-N9-C10-C11 131°; N1 on C2 equatorial; C8 on C7 equatorial	4.14
5	H15-N1-C2-C3 52°; C6-C7-C8-N9 -44°; C8-N9-C10-C11 -83°; N1 on C2 equatorial; C8 on C7 equatorial	5.25